Conformers of CCO[C@H]1C[C@](O)(Br)[C@@]2([C@H](C)COC)CCNCO[C@H]2[C@@H]1OC, calculated (isolated molecules, atoms numbered as in the SMILES, hydrogens last, ±0.4 kJ/mol)

| conformer | shape | ΔE (kJ/mol) |
| --- | --- | --- |
| 1 | C1-C2-O3-C4 174°; C2-O3-C4-C5 80°; C5-C6-O7-H32 162°; C6-C9-C10-C11 -145°; C9-C10-C12-O13 -65°; O3 on C4 equatorial; O7 on C6 equatorial; Br8 on C6 axial; C10 on C9 equatorial; C15 on C9 axial; O19 on C20 equatorial; O22 on C21 equatorial; hydrogen bond O7-H···O13 1.67 Å | 0.0 |
| 2 | C1-C2-O3-C4 179°; C2-O3-C4-C5 138°; C5-C6-O7-H32 149°; C6-C9-C10-C11 176°; C9-C10-C12-O13 52°; O3 on C4 equatorial; O7 on C6 equatorial; Br8 on C6 axial; C10 on C9 equatorial; C15 on C9 axial; O19 on C20 equatorial; O22 on C21 equatorial; hydrogen bond O7-H···O13 1.77 Å | 17.2 |
| 3 | C1-C2-O3-C4 -74°; C2-O3-C4-C5 124°; C5-C6-O7-H32 -46°; C6-C9-C10-C11 45°; C9-C10-C12-O13 -152°; O3 on C4 equatorial; O7 on C6 equatorial; Br8 on C6 axial; C10 on C9 equatorial; C15 on C9 axial; O19 on C20 equatorial; O22 on C21 equatorial | 20.0 |
| 4 | C1-C2-O3-C4 119°; C2-O3-C4-C5 -61°; C5-C6-O7-H32 155°; C6-C9-C10-C11 161°; C9-C10-C12-O13 59°; O3 on C4 equatorial; O7 on C6 equatorial; Br8 on C6 axial; C10 on C9 equatorial; C15 on C9 axial; O19 on C20 equatorial; O22 on C21 equatorial; hydrogen bond O7-H···O13 1.74 Å | 20.1 |
| 5 | C1-C2-O3-C4 179°; C2-O3-C4-C5 76°; C5-C6-O7-H32 -164°; C6-C9-C10-C11 178°; C9-C10-C12-O13 -79°; hydrogen bond O7-H···O13 1.65 Å; hydrogen bond N17-H···O3 2.02 Å | 30.8 |